Calculated bonds broken and formed (isolated molecules, 298.15 K, bond dissociation enthalpies in kJ/mol, ±1.9 kJ/mol)

ClC1CCC1 + S -> SC1(Cl)CCC1 + [H][H]: ΔH 53 kJ/mol
  broken: C-H in ClC1CCC1 408, S-H in S 380
  formed: C-S in SC1(Cl)CCC1 300, H-H in [H][H] 435

O=CC1CCCN1 + Cl -> O=CC1CC(Cl)CN1 + [H][H]: ΔH 56 kJ/mol
  broken: C-H in O=CC1CCCN1 410, Cl-H in Cl 431
  formed: C-Cl in O=CC1CC(Cl)CN1 350, H-H in [H][H] 435

C#CC1CC(C(C)(C)C)CO1 + Cl -> C#CCl + CC(C)(C)C1CCOC1: ΔH 75 kJ/mol
  broken: C-C in C#CC1CC(C(C)(C)C)CO1 495, Cl-H in Cl 431
  formed: C-Cl in C#CCl 459, C-H in CC(C)(C)C1CCOC1 392